# Calculated conformers (isolated molecules, atoms numbered as in the SMILES, hydrogens last, ±0.1 kcal/mol)

## C1CN[C@@H]2C[C@@H]3C[C@@H]3S[C@@H]2C1

| conformer | shape | relative energy (kcal/mol) |
| --- | --- | --- |
| 1 | differs in other angles | 0.00 |
| 2 | differs in other angles | 1.45 |
| 3 | differs in other angles | 1.94 |
| 4 | differs in other angles | 3.18 |
| 5 | differs in other angles | 4.29 |

## C1CN[C@@H]2C[C@@H]3CC[C@@H]3[C@@H]2C1

| conformer | shape | relative energy (kcal/mol) |
| --- | --- | --- |
| 1 | C5 on C4 equatorial; C9 on C10 axial | 0.00 |
| 2 | C5 on C4 axial; C9 on C10 equatorial | 1.66 |
| 3 | differs in other angles | 3.22 |
| 4 | differs in other angles | 4.33 |
| 5 | differs in other angles | 5.70 |

## C1CN[C@@H]2C[C@@H]3CC[C@H]3[C@@H]2C1

| conformer | shape | relative energy (kcal/mol) |
| --- | --- | --- |
| 1 | C5 on C4 equatorial; C9 on C10 axial | 0.00 |
| 2 | differs in other angles | 0.61 |

## C1CN[C@@H]2C[C@@H]3CC[C@H]3[C@H]2C1

| conformer | shape | relative energy (kcal/mol) |
| --- | --- | --- |
| 1 | C5 on C4 equatorial; C9 on C10 equatorial | 0.00 |
| 2 | differs in other angles | 3.46 |